Distorted molecules: calculated positions (Å), displacements from the relaxed shape (Å), forces (eV/Å, ±0.009) and work on the way back, half of force times distance (eV); atoms in the order of the SMILES, hydrogens last

OCC/C(C[SiH3])=N\O

atom	x (Å)	y (Å)	z (Å)	dx (Å)	dy (Å)	dz (Å)	Fx (eV/Å)	Fy (eV/Å)	Fz (eV/Å)	work (eV)
O1	0.185	-1.678	-2.209	-0.022	0.009	0.085	0.291	-0.100	-3.204	0.140
C2	0.706	-1.795	-0.992	-0.058	0.012	0.008	2.353	0.541	2.284	0.056
C3	-0.133	-1.096	0.066	-0.064	0.026	-0.013	4.397	0.361	0.929	0.142
C4	-0.255	0.320	-0.246	0.020	-0.018	-0.037	0.082	1.794	1.832	0.049
C5	0.642	1.334	0.433	-0.057	0.003	0.096	2.903	-0.307	-4.391	0.294
Si6	0.315	1.805	2.121	-0.020	0.038	-0.011	-1.479	-2.868	1.680	0.049
N7	-1.211	0.854	-0.867	0.031	0.042	0.034	-1.676	-1.169	-1.190	0.071
O8	-2.086	-0.279	-1.299	0.016	-0.057	0.061	-1.687	2.488	-1.494	0.130
H9	-0.697	-1.392	-2.123	0.015	0.025	0.083	-1.667	0.543	-0.181	0.013
H10	0.814	-2.822	-0.736	-0.058	0.040	-0.002	0.089	-1.098	0.537	0.025
H11	1.771	-1.384	-0.977	0.007	-0.015	0.059	-1.187	-0.238	-0.027	0.003
H12	0.434	-1.190	1.017	-0.019	0.035	-0.016	-0.200	0.152	-0.428	-0.008
H13	-1.000	-1.570	0.237	0.032	0.051	0.069	-3.301	-1.504	0.171	0.085
H14	0.715	2.237	-0.265	0.049	-0.010	-0.012	-0.583	-0.803	1.075	0.017
H15	1.710	0.937	0.227	-0.002	0.011	-0.045	-1.301	0.398	0.986	0.019
H16	-0.976	2.433	2.221	-0.004	-0.008	-0.002	-0.612	0.265	0.084	0.000
H17	0.386	0.528	3.045	0.088	-0.010	0.095	-0.296	1.053	-0.852	0.059
H18	1.293	2.595	2.627	-0.100	-0.059	-0.025	2.036	1.874	0.863	0.168
H19	-2.800	0.237	-1.824	-0.043	-0.040	0.031	1.838	-1.384	1.326	-0.009

Sum of the work: 1.303 eV. Energy above the relaxed shape: 1.277 eV

OCC/C=C(/O)CC(F)(F)F

atom	x (Å)	y (Å)	z (Å)	dx (Å)	dy (Å)	dz (Å)	Fx (eV/Å)	Fy (eV/Å)	Fz (eV/Å)	work (eV)
O1	-1.599	-0.036	-1.894	-0.101	0.154	-0.224	4.834	-0.605	1.386	0.446
C2	-1.050	-1.341	-1.704	-0.034	0.175	-0.127	2.024	-2.206	1.503	0.323
C3	-0.429	-1.625	-0.088	-0.052	0.172	0.134	8.496	-4.375	-11.875	1.393
C4	1.041	-0.966	-0.107	0.141	0.071	-0.088	-10.429	-9.108	-2.208	0.961
C5	1.056	0.018	0.587	0.003	-0.102	-0.046	-10.823	-1.010	1.763	0.005
O6	2.020	0.588	0.668	-0.239	-0.159	-0.109	22.888	10.810	1.952	3.701
C7	0.042	0.855	1.101	0.071	-0.034	-0.217	-4.036	-2.244	6.824	0.846
C8	0.003	2.197	0.661	0.201	-0.099	-0.125	-3.743	6.629	0.395	0.729
F9	0.852	3.175	1.229	0.077	0.057	0.058	-0.345	-2.763	-2.506	0.165
F10	-0.166	2.262	-0.747	0.066	-0.062	-0.191	1.114	0.584	3.155	0.283
F11	-1.249	2.851	1.253	0.101	0.032	0.032	2.131	-2.209	-2.000	-0.040
H12	-0.658	0.340	-1.582	0.094	-0.072	0.015	-3.396	0.469	-1.237	0.186
H13	-0.224	-1.768	-2.517	0.079	-0.037	-0.137	-1.433	1.854	2.049	0.231
H14	-1.707	-2.148	-1.750	0.175	0.011	-0.032	-2.183	-0.641	-0.449	0.187
H15	-0.984	-1.658	0.651	0.122	-0.091	0.097	-5.408	1.055	6.961	0.040
H16	-0.180	-2.930	-0.107	-0.014	-0.064	0.044	-0.690	3.452	-0.364	0.114
H17	1.808	-1.395	-0.543	0.016	0.076	-0.079	3.444	-2.071	-2.081	-0.031
H18	2.921	0.127	0.309	-0.012	-0.109	-0.011	-3.428	1.539	1.172	0.070
H19	0.224	1.106	2.635	0.040	0.125	0.252	-0.280	-0.812	-4.138	0.578
H20	-0.965	0.308	1.124	0.021	-0.084	-0.064	1.262	1.656	-0.301	0.047

Sum of the work: 10.232 eV. Energy above the relaxed shape: 10.469 eV

C=CCC(=O)OO

atom	x (Å)	y (Å)	z (Å)	dx (Å)	dy (Å)	dz (Å)	Fx (eV/Å)	Fy (eV/Å)	Fz (eV/Å)	work (eV)
C1	-1.899	0.052	1.473	-0.035	-0.017	-0.017	1.103	2.191	-3.960	0.004
C2	-0.616	0.380	1.315	-0.032	0.084	0.109	1.940	-1.759	0.204	0.094
C3	-0.103	0.681	-0.059	0.007	-0.081	0.079	-2.268	2.509	-0.903	0.145
C4	0.861	-0.241	-0.666	-0.103	-0.099	0.006	0.188	1.448	-1.727	0.087
O5	1.901	-0.445	-0.125	-0.021	0.111	-0.058	1.054	-1.501	0.238	0.101
O6	0.648	-0.529	-2.046	-0.093	-0.082	-0.084	0.481	-0.098	2.776	0.135
O7	1.801	-1.266	-2.477	0.005	0.016	-0.008	0.750	-0.420	0.236	0.002
H8	-2.639	0.267	0.660	0.000	0.060	-0.088	0.833	-0.487	0.860	0.052
H9	-2.191	-0.326	2.329	-0.023	-0.069	-0.144	-1.817	-1.581	4.110	0.220
H10	0.261	0.184	2.073	0.080	0.038	0.116	-2.196	0.389	-1.184	0.149
H11	0.355	1.687	0.013	0.010	-0.065	0.067	0.503	-0.602	-0.318	-0.011
H12	-0.942	0.890	-0.768	-0.013	0.065	0.083	0.378	-0.532	0.588	-0.005
H13	2.359	-1.357	-1.639	0.016	0.018	0.021	-0.950	0.443	-0.921	0.013

Sum of the work: 0.988 eV. Energy above the relaxed shape: 1.007 eV

C=C[C@H](OC(=O)CCC(=O)O)N(C)C

atom	x (Å)	y (Å)	z (Å)	dx (Å)	dy (Å)	dz (Å)	Fx (eV/Å)	Fy (eV/Å)	Fz (eV/Å)	work (eV)
C1	2.170	1.359	0.202	0.018	0.002	-0.044	0.039	1.645	1.076	0.022
C2	2.334	0.200	-0.402	0.034	0.002	-0.013	-2.143	-0.173	0.384	0.039
C3	1.244	-0.824	-0.658	0.030	-0.019	-0.024	-0.709	1.347	1.109	0.037
O4	0.014	-0.464	0.149	-0.016	-0.009	-0.007	-0.014	0.640	-0.533	0.001
C5	-0.941	0.296	-0.477	-0.028	0.024	-0.026	1.560	-2.032	2.099	0.074
O6	-0.841	0.657	-1.595	0.011	-0.010	-0.007	-0.267	0.994	-1.866	0.000
C7	-2.081	0.464	0.457	0.009	-0.045	-0.007	-0.800	2.292	0.848	0.058
C8	-2.881	1.756	0.093	-0.013	0.018	0.048	0.774	-1.209	-1.844	0.060
C9	-2.040	2.983	0.222	0.009	-0.003	0.005	-0.740	1.061	-0.017	0.005
O10	-0.970	3.042	0.749	-0.007	-0.001	0.013	0.635	-0.090	0.167	0.001
O11	-2.653	4.108	-0.281	0.027	0.039	-0.010	-1.963	-3.607	-0.344	0.095
N12	1.605	-2.110	-0.296	-0.020	0.023	0.031	0.111	-1.700	-1.459	0.043
C13	1.989	-2.338	1.055	-0.001	0.001	-0.011	-0.032	0.750	1.285	0.007
C14	0.670	-3.146	-0.770	0.001	-0.016	0.008	0.519	0.838	-0.455	0.008
H15	3.009	2.085	0.331	0.020	0.053	-0.015	-0.708	-0.839	-0.277	0.027
H16	1.224	1.682	0.665	0.017	0.013	-0.005	0.459	-0.314	-0.402	-0.003
H17	3.248	-0.041	-0.807	-0.007	0.041	0.009	1.950	-0.645	-0.899	0.024
H18	0.900	-0.748	-1.677	-0.010	0.021	0.004	0.130	-0.275	-0.429	0.004
H19	-2.733	-0.391	0.399	-0.007	-0.015	-0.014	-0.170	-0.358	0.008	-0.003
H20	-1.719	0.599	1.496	0.009	0.005	0.009	-0.038	-0.452	-0.651	0.004
H21	-3.167	1.687	-0.989	0.004	0.010	0.010	-0.003	0.129	0.919	-0.005
H22	-3.767	1.849	0.678	0.009	-0.002	0.039	-0.646	0.146	0.413	-0.005
H23	-2.086	4.802	-0.138	0.005	-0.017	-0.019	2.213	2.620	0.562	0.022
H24	1.111	-2.271	1.736	-0.014	0.020	0.000	0.447	-0.086	-0.142	0.004
H25	2.452	-3.314	1.181	0.002	0.008	0.017	-0.018	-0.021	-0.167	0.002
H26	2.713	-1.564	1.360	0.004	0.021	-0.015	-0.278	-0.355	-0.018	0.004
H27	-0.254	-3.100	-0.216	0.011	0.008	-0.013	-0.524	-0.088	0.264	0.005
H28	0.453	-2.976	-1.835	0.016	-0.014	-0.007	0.090	-0.091	0.345	0.000
H29	1.113	-4.126	-0.648	0.001	-0.007	0.028	0.126	-0.125	0.025	-0.001

Sum of the work: 0.529 eV. Energy above the relaxed shape: 0.522 eV

C#CCC(=C=O)C#N

atom	x (Å)	y (Å)	z (Å)	dx (Å)	dy (Å)	dz (Å)	Fx (eV/Å)	Fy (eV/Å)	Fz (eV/Å)	work (eV)
C1	1.102	-0.562	2.209	-0.057	-0.045	-0.004	3.014	0.428	3.303	0.102
C2	0.379	-0.607	1.301	-0.001	0.012	-0.001	-2.871	-0.857	-3.654	0.002
C3	-0.515	-0.766	0.175	0.029	-0.040	0.001	-1.977	1.706	-0.519	0.063
C4	-0.252	0.395	-0.899	0.067	0.030	-0.040	-2.542	-1.636	2.820	0.166
C5	-1.234	1.276	-0.937	-0.009	-0.040	0.097	-2.787	3.915	-2.086	0.167
O6	-2.092	2.112	-1.136	-0.054	-0.014	0.032	3.204	-3.462	1.278	0.042
C7	0.871	0.408	-1.662	-0.004	-0.015	-0.036	6.774	0.830	-4.563	-0.062
N8	1.899	0.467	-2.336	0.040	0.034	-0.098	-5.027	-0.445	3.291	0.269
H9	1.857	-0.446	2.932	0.008	-0.017	-0.082	0.149	-0.025	0.442	0.017
H10	-0.450	-1.713	-0.367	-0.027	-0.018	-0.057	0.088	0.092	0.411	0.014
H11	-1.619	-0.604	0.544	-0.047	0.070	0.014	1.976	-0.545	-0.724	0.071

Sum of the work: 0.851 eV. Energy above the relaxed shape: 0.885 eV

COc1ccc(/C=N\C(C)=O)cc1

atom	x (Å)	y (Å)	z (Å)	dx (Å)	dy (Å)	dz (Å)	Fx (eV/Å)	Fy (eV/Å)	Fz (eV/Å)	work (eV)
C1	1.838	3.537	-0.651	0.000	0.000	0.000	0.004	0.002	0.017	0.000
O2	2.297	2.266	-1.076	0.000	0.000	0.000	-0.005	-0.023	-0.006	0.000
C3	1.453	1.219	-0.920	0.000	0.000	0.000	-0.011	0.049	0.015	0.000
C4	0.168	1.317	-0.388	0.000	0.000	0.000	0.038	-0.015	-0.014	0.000
C5	-0.619	0.177	-0.268	0.000	0.000	0.000	-0.045	-0.027	0.020	0.000
C6	-0.141	-1.070	-0.672	0.000	0.000	0.000	0.088	-0.101	-0.094	0.000
C7	-0.897	-2.323	-0.551	0.000	0.000	0.000	0.592	-1.856	-1.281	0.000
N8	-1.880	-2.608	0.205	0.000	0.000	0.000	0.193	-0.012	-0.197	0.000
C9	-2.450	-1.748	1.147	0.000	0.000	0.000	0.010	-0.017	0.038	0.000
C10	-1.797	-1.824	2.502	0.000	0.000	0.000	0.010	0.000	0.004	0.000
O11	-3.437	-1.089	0.911	0.000	0.000	0.000	-0.015	0.013	-0.010	0.000
C12	1.142	-1.142	-1.232	0.000	0.000	0.000	0.032	0.029	0.002	0.000
C13	1.938	-0.019	-1.346	0.000	0.000	0.000	0.007	-0.038	-0.020	0.000
H14	2.647	4.228	-0.859	0.000	0.000	0.000	-0.008	-0.002	0.001	0.000
H15	0.948	3.839	-1.204	0.000	0.000	0.000	0.006	0.002	0.000	0.000
H16	1.622	3.537	0.419	0.000	0.000	0.000	-0.006	0.005	-0.015	0.000
H17	-0.235	2.268	-0.078	0.000	0.000	0.000	-0.009	0.017	0.006	0.000
H18	-1.623	0.278	0.115	0.000	0.000	0.000	-0.002	0.005	0.002	0.000
H19	-0.504	-3.211	-1.253	0.036	-0.080	-0.064	-0.840	1.961	1.533	0.143
H20	-0.755	-1.513	2.418	0.000	0.000	0.000	-0.006	-0.001	0.005	0.000
H21	-1.807	-2.853	2.859	0.000	0.000	0.000	-0.002	0.008	-0.007	0.000
H22	-2.326	-1.180	3.196	0.000	0.000	0.000	-0.002	-0.003	-0.009	0.000
H23	1.519	-2.099	-1.570	0.000	0.000	0.000	-0.016	0.008	0.004	0.000
H24	2.931	-0.071	-1.767	0.000	0.000	0.000	-0.012	-0.002	0.006	0.000

Sum of the work: 0.143 eV. Energy above the relaxed shape: 0.159 eV